Computed conformers of CC(C)(C)[C@H]1CCC[C@H](F)CC1 (gas phase, atoms numbered as in the SMILES, hydrogens last, ±0.1 kcal/mol)

{"conformer": "1", "shape": "C1-C2-C5-C6 165°", "delta_e_kcal_per_mol": 0.00}
{"conformer": "2", "shape": "C1-C2-C5-C6 -71°", "delta_e_kcal_per_mol": 3.87}
{"conformer": "3", "shape": "C1-C2-C5-C6 -43°", "delta_e_kcal_per_mol": 4.10}
{"conformer": "4", "shape": "C1-C2-C5-C6 176°", "delta_e_kcal_per_mol": 4.78}